Distorted molecules, computed forces (eV/Å, ±0.009) and positions (Å). Atoms in the order of the SMILES, hydrogens last

# C#C[C@H]1CO[C@@H](OS(=O)(=O)O)C1

Energy above the relaxed shape: 4.323 eV

atom	Fx (eV/Å)	Fy (eV/Å)	Fz (eV/Å)	x (Å)	y (Å)	z (Å)
C1	-2.255	11.894	20.541	-1.279	0.778	3.543
C2	1.560	-9.270	-15.746	-1.168	0.257	2.612
C3	2.199	-0.455	-3.995	-1.065	-0.389	1.368
C4	5.275	-6.673	0.957	-1.399	0.458	0.124
O5	-4.212	1.107	-1.867	-0.654	-0.334	-0.941
C6	-0.329	3.061	2.866	0.516	-0.857	-0.578
O7	-0.274	-1.865	1.516	1.511	0.200	-0.881
S8	3.677	-6.641	-1.042	1.756	0.414	-2.370
O9	0.453	0.546	1.517	1.681	-0.825	-3.115
O10	4.209	2.071	-0.208	2.842	1.233	-2.432
O11	-9.204	4.698	-1.506	0.697	1.212	-2.846
C12	-1.856	-1.936	0.252	0.402	-0.862	0.923
H13	0.329	-2.199	-3.369	-1.382	1.418	4.568
H14	-0.774	-0.739	1.147	-1.647	-1.249	1.117
H15	2.607	6.182	0.203	-1.028	1.336	0.111
H16	-6.216	-0.268	-1.813	-2.321	0.433	-0.125
H17	0.595	-0.906	-1.005	0.712	-1.775	-1.041
H18	1.898	0.186	-0.663	-0.233	0.926	-2.542
H19	-0.032	-1.005	0.692	0.587	-1.855	1.244
H20	2.351	2.212	1.520	1.147	-0.308	1.309

# O=C(Cl)CC(=O)CCl

Energy above the relaxed shape: 4.910 eV

atom	Fx (eV/Å)	Fy (eV/Å)	Fz (eV/Å)	x (Å)	y (Å)	z (Å)
O1	0.114	-2.679	-1.004	-0.080	1.865	1.237
C2	-9.402	0.807	-5.154	0.745	0.916	1.283
Cl3	8.272	0.542	4.776	1.957	1.278	2.100
C4	-0.339	4.041	2.889	0.553	-0.525	0.584
C5	9.959	14.687	-8.793	-0.714	-0.845	-0.151
O6	-11.794	-14.280	6.215	-1.253	-1.640	0.288
C7	-4.429	-0.464	6.469	-1.000	0.129	-1.598
Cl8	0.245	0.657	-0.909	0.498	0.605	-2.205
H9	2.399	-1.001	-1.370	1.408	-0.575	0.033
H10	0.768	-0.919	0.192	0.455	-1.118	1.470
H11	1.217	-0.318	-1.119	-1.868	-0.304	-2.108
H12	2.990	-1.072	-2.193	-1.789	0.922	-0.873

# CN(C)C[C@H](C#N)N=O

Energy above the relaxed shape: 2.726 eV

atom	Fx (eV/Å)	Fy (eV/Å)	Fz (eV/Å)	x (Å)	y (Å)	z (Å)
C1	-0.165	4.089	-1.700	-1.993	0.517	-0.614
N2	1.421	-3.768	1.775	-0.598	0.680	-0.235
C3	-4.150	2.555	-2.874	0.328	1.176	-1.211
C4	-2.495	0.096	-0.446	-0.090	-0.728	0.083
C5	-3.846	-3.242	7.074	1.189	-0.619	0.760
C6	-0.959	1.823	-1.441	1.578	-1.923	1.318
N7	0.830	-2.577	0.954	1.909	-2.981	1.562
N8	4.644	5.647	-3.153	0.842	0.075	2.300
O9	-3.546	-5.109	0.821	1.562	1.205	2.292
H10	0.742	-2.664	-0.010	-2.388	1.657	-0.785
H11	0.193	-0.645	-0.155	-2.597	0.202	0.230
H12	-0.386	0.202	0.934	-2.084	-0.044	-1.584
H13	0.969	-0.254	0.860	1.334	1.355	-0.956
H14	0.532	0.759	0.650	0.222	0.549	-2.154
H15	1.315	-1.706	-0.251	-0.151	2.231	-1.421
H16	-0.758	1.063	0.419	0.105	-1.438	-0.792
H17	1.522	0.697	-0.965	-0.887	-1.228	0.759
H18	4.137	3.035	-2.493	2.038	-0.359	0.364

# CC(=O)CNC(=O)NBr

Energy above the relaxed shape: 2.117 eV

atom	Fx (eV/Å)	Fy (eV/Å)	Fz (eV/Å)	x (Å)	y (Å)	z (Å)
C1	1.032	0.493	4.346	1.134	-1.604	2.068
C2	3.641	1.718	-2.043	0.989	-0.683	0.955
O3	-1.828	0.093	0.049	2.076	-0.332	0.450
C4	1.289	-7.996	6.106	-0.304	-0.168	0.329
N5	-7.051	3.140	-3.204	-0.096	0.625	-0.655
C6	0.607	2.046	-3.925	-1.267	1.086	-1.199
O7	0.599	-0.023	0.843	-2.397	0.729	-0.990
N8	0.134	-1.583	3.286	-1.130	2.172	-2.313
Br9	0.531	-0.076	-0.337	0.420	2.195	-3.295
H10	-2.538	0.276	-1.468	2.261	-1.755	2.439
H11	-0.433	-1.731	-0.443	0.631	-2.502	1.890
H12	0.445	-0.044	-1.349	0.618	-1.257	3.033
H13	-1.597	1.459	1.589	-0.817	0.154	1.164
H14	-0.097	0.874	-0.765	-0.792	-1.179	0.177
H15	5.777	1.584	-2.155	0.732	0.836	-0.959
H16	-0.513	-0.231	-0.529	-1.917	2.042	-2.909

# CC#C/C=C(\C1CC1)P(C)C

Energy above the relaxed shape: 10.969 eV

atom	Fx (eV/Å)	Fy (eV/Å)	Fz (eV/Å)	x (Å)	y (Å)	z (Å)
C1	-11.584	6.330	-18.794	-3.296	0.438	-2.926
C2	20.072	-8.353	26.440	-2.599	0.219	-2.036
C3	-10.282	5.704	-14.050	-1.779	-0.255	-0.864
C4	4.290	-3.440	7.922	-1.004	-0.695	0.030
C5	-3.461	-1.546	-1.740	0.304	-0.301	0.415
C6	1.494	7.069	8.576	0.888	0.556	-0.566
C7	-0.241	6.187	0.833	2.294	0.245	-1.121
C8	-3.449	-13.663	-3.416	1.141	0.493	-1.849
P9	2.354	1.177	-2.022	1.128	-0.961	1.861
C10	-2.297	5.412	0.982	-0.110	-1.630	2.865
C11	8.466	-3.292	0.742	1.446	0.708	2.569
H12	-0.899	0.737	0.273	-4.155	1.051	-2.723
H13	-0.165	-0.998	-0.441	-3.732	-0.353	-3.507
H14	-1.089	-1.266	1.438	-2.740	1.123	-3.794
H15	0.300	0.949	-1.366	-1.451	-1.428	0.809
H16	0.136	-3.342	-0.382	0.836	1.805	-0.225
H17	2.601	-6.084	1.519	2.696	-0.556	-0.815
H18	1.302	0.689	0.330	2.881	1.113	-1.112
H19	0.955	2.682	-0.371	0.665	-0.579	-2.188
H20	-0.667	7.922	-7.020	1.131	1.169	-2.445
H21	1.069	-0.383	2.486	0.381	-1.673	3.766
H22	-1.553	-4.061	-1.295	-0.459	-2.526	2.649
H23	1.082	-1.351	-0.409	-0.970	-0.870	3.048
H24	-1.325	-0.737	0.430	2.205	1.237	1.896
H25	-4.698	3.336	1.204	0.670	1.263	2.711
H26	-2.410	0.320	-1.868	2.206	0.580	3.529

# CO[C@H]1COC(=O)[C@@H]1c1ccccc1

Energy above the relaxed shape: 0.302 eV

atom	Fx (eV/Å)	Fy (eV/Å)	Fz (eV/Å)	x (Å)	y (Å)	z (Å)
C1	-1.647	-0.595	1.034	2.588	-0.639	0.139
O2	0.784	-0.636	-0.391	2.408	0.756	-0.086
C3	-0.326	-0.480	0.965	1.199	1.266	0.356
C4	-0.665	0.177	0.091	1.295	2.772	0.327
O5	-0.492	-1.202	-0.683	-0.059	3.258	0.223
C6	-0.456	1.292	0.437	-0.863	2.237	-0.307
O7	1.096	-0.193	0.157	-2.037	2.403	-0.509
C8	0.214	0.509	0.285	-0.017	0.997	-0.530
C9	-1.151	-1.777	0.499	-0.746	-0.261	-0.333
C10	0.089	1.113	0.941	-0.841	-1.259	-1.322
C11	-0.662	-1.396	-0.784	-1.524	-2.439	-1.109
C12	0.419	0.650	0.686	-2.163	-2.684	0.094
C13	-1.406	-2.433	0.711	-2.067	-1.685	1.094
C14	1.021	0.949	-1.389	-1.400	-0.528	0.898
H15	0.145	0.303	-0.994	2.459	-0.878	1.238
H16	0.394	0.222	-0.268	3.574	-0.945	-0.155
H17	0.722	0.625	0.343	1.821	-1.258	-0.402
H18	0.051	0.273	-0.486	0.989	0.891	1.387
H19	0.324	0.145	0.384	1.700	3.198	1.223
H20	0.119	0.157	-0.296	1.878	3.075	-0.530
H21	0.272	0.098	-0.901	0.335	1.055	-1.538
H22	0.455	0.141	-0.866	-0.389	-1.083	-2.262
H23	0.236	0.775	0.739	-1.611	-3.195	-1.925
H24	0.052	0.323	-0.154	-2.668	-3.626	0.303
H25	0.351	0.343	-0.671	-2.555	-1.901	2.065
H26	0.062	0.615	0.613	-1.386	0.199	1.669

# C[Si](C)(C)[C@H]1CC[C@@H](c2cccs2)C1

Energy above the relaxed shape: 1.046 eV

atom	Fx (eV/Å)	Fy (eV/Å)	Fz (eV/Å)	x (Å)	y (Å)	z (Å)
C1	-0.215	1.304	0.215	-0.911	-1.270	2.435
Si2	6.091	-8.114	-2.183	-0.021	0.472	2.481
C3	-3.616	4.809	1.348	-0.985	1.758	2.837
C4	-1.085	0.833	-0.250	1.474	0.153	3.704
C5	-0.794	0.624	0.745	0.867	0.536	0.733
C6	-0.217	-0.043	0.346	1.758	-0.657	0.267
C7	-0.026	0.026	0.047	1.170	-1.114	-1.075
C8	-0.058	-0.002	-0.060	0.497	0.141	-1.637
C9	0.038	0.009	0.011	-0.406	-0.083	-2.805
C10	-0.008	-0.011	0.014	-0.331	0.484	-4.048
C11	0.002	0.021	-0.035	-1.362	0.053	-4.929
C12	-0.013	-0.028	0.023	-2.208	-0.838	-4.339
S13	-0.003	0.004	-0.015	-1.755	-1.156	-2.716
C14	0.139	0.008	-0.093	-0.176	0.722	-0.388
H15	-0.111	-0.121	0.004	-1.332	-1.453	3.425
H16	0.245	0.364	-0.008	-0.309	-2.141	2.168
H17	-0.140	-0.151	0.004	-1.741	-1.212	1.729
H18	-0.110	0.059	0.033	-0.421	2.692	2.813
H19	-0.038	0.108	0.054	-1.805	1.844	2.121
H20	-0.065	0.116	-0.019	-1.423	1.659	3.831
H21	-0.304	0.016	-0.308	2.117	-0.703	3.498
H22	0.130	0.024	0.131	2.101	1.046	3.711
H23	0.117	0.000	0.152	1.066	0.028	4.707
H24	0.075	0.040	-0.141	1.488	1.437	0.772
H25	-0.011	0.039	0.010	2.788	-0.325	0.137
H26	-0.019	0.029	0.014	1.782	-1.479	0.983
H27	0.008	0.013	0.004	0.404	-1.877	-0.912
H28	0.005	0.003	-0.006	1.914	-1.533	-1.751
H29	0.000	0.012	0.000	1.277	0.837	-1.964
H30	0.012	0.006	-0.002	0.442	1.189	-4.317
H31	-0.004	-0.005	0.004	-1.467	0.388	-5.949
H32	-0.007	0.002	-0.003	-3.066	-1.328	-4.765
H33	-0.015	0.035	-0.033	-0.476	1.761	-0.519
H34	-0.004	-0.030	-0.002	-1.085	0.144	-0.190

# N#C/C=C/C=C/C=C/c1ccncc1

Energy above the relaxed shape: 6.051 eV

atom	Fx (eV/Å)	Fy (eV/Å)	Fz (eV/Å)	x (Å)	y (Å)	z (Å)
N1	-0.167	-5.910	9.507	-1.715	-3.420	6.289
C2	0.971	6.652	-11.908	-1.704	-2.822	5.387
C3	-8.806	-2.043	5.070	-1.770	-2.175	4.020
C4	3.728	-0.856	1.921	-0.884	-1.703	3.241
C5	6.168	2.042	-2.496	-1.099	-1.094	2.055
C6	-5.923	-1.249	-1.114	0.067	-0.635	1.350
C7	9.581	0.393	2.210	-0.206	-0.186	-0.033
C8	0.150	0.664	1.118	0.915	0.334	-0.700
C9	6.667	-5.532	6.960	0.937	1.152	-2.008
C10	-1.046	3.517	-1.486	2.144	1.280	-2.633
C11	13.277	-4.695	5.589	2.004	2.158	-3.868
N12	-11.390	1.507	-2.135	1.042	2.454	-4.452
C13	-0.838	2.544	-7.649	-0.157	1.980	-3.690
C14	-5.877	2.741	-3.826	-0.199	1.283	-2.567
H15	3.848	-0.147	-0.132	-3.044	-2.062	3.858
H16	0.375	0.486	-0.699	0.101	-1.919	3.654
H17	-2.901	0.514	-1.422	-2.049	-0.910	1.778
H18	1.015	-0.130	0.188	1.026	-0.787	1.755
H19	-6.283	1.295	-1.840	-1.060	0.152	-0.289
H20	-1.202	-0.352	-1.261	1.884	0.325	-0.091
H21	0.012	-0.319	-0.255	3.082	1.208	-2.102
H22	-1.270	0.152	0.441	3.035	2.361	-4.325
H23	0.583	-0.479	2.398	-0.969	2.180	-4.495
H24	-0.671	-0.796	0.821	-1.178	1.169	-2.195